# Geometry and vibrations (computed, isolated molecules, Å, at the energy minimum)

## C[S@](=O)C1=C[C@H]1[S@](C)=O, C5H8O2S2

17
C[S@](=O)C1=C[C@H]1[S@](C)=O
H -1.571 -0.758 -0.847
H -2.642 0.577 -1.389
C -1.734 0.014 -1.600
H -1.785 -0.409 -2.600
O 0.892 0.314 -1.694
C 0.285 0.633 1.110
C 0.782 1.822 0.941
S -0.339 1.142 -1.581
C 1.612 -1.604 0.818
O -0.993 -1.625 1.312
S 0.244 -0.985 1.807
H 1.548 2.548 1.134
C -0.470 1.528 0.187
H 1.408 -1.399 -0.231
H 2.520 -1.098 1.142
H -1.426 1.971 0.460
H 1.670 -2.669 1.031

Vibrational wavenumbers, cm⁻¹: 57, 92, 112, 152, 195, 206, 234, 241, 311, 325, 398, 417, 438, 462, 599, 659, 688, 701, 742, 900, 952, 963, 982, 994, 1006, 1027, 1095, 1121, 1174, 1266, 1339, 1343, 1454, 1460, 1464, 1475, 1739, 3029, 3038, 3101, 3136, 3150, 3155, 3161, 3300
Zero-point energy: 322 kJ/mol
Entropy at 298.15 K (vibrations below 60 cm^-1 counted as 60): 425.5 J/(mol K)
Rotational constants (GHz): 1.888, 0.902, 0.837

## C[S@@](=O)C1=C[C@H]1[S@](C)=O, C5H8O2S2

17
C[S@@](=O)C1=C[C@H]1[S@](C)=O
H -2.690 0.877 2.504
C 1.300 -0.079 -0.330
O -2.023 -0.551 0.067
C -1.655 0.558 2.428
H 0.122 -1.155 -3.535
C 0.108 -0.610 -2.594
S 1.674 -0.976 -1.790
S -1.231 0.546 0.684
H 0.059 0.461 -2.774
H 2.290 1.537 0.956
H -1.545 -0.453 2.817
C 1.625 0.784 0.581
O 2.741 -0.269 -2.518
H 0.499 -0.902 1.613
H -0.711 -0.943 -1.957
H -1.003 1.256 2.951
C 0.439 -0.083 0.897

Vibrational wavenumbers, cm⁻¹: 41, 63, 90, 143, 176, 213, 232, 257, 268, 313, 339, 413, 419, 516, 576, 689, 703, 713, 761, 878, 948, 965, 970, 988, 1003, 1029, 1093, 1140, 1145, 1279, 1332, 1342, 1453, 1464, 1472, 1474, 1752, 3038, 3042, 3076, 3147, 3149, 3160, 3161, 3307
Zero-point energy: 321 kJ/mol
Entropy at 298.15 K (vibrations below 60 cm^-1 counted as 60): 434.2 J/(mol K)
Rotational constants (GHz): 2.700, 0.685, 0.581

## C[S@@](=O)C1=C[C@@H]1[S@](C)=O, C5H8O2S2

17
C[S@@](=O)C1=C[C@@H]1[S@](C)=O
H 1.840 -0.425 1.765
H -1.943 -1.840 -1.411
C -0.753 0.523 -0.494
H -2.410 -0.238 1.155
O 0.529 -1.744 -0.144
H -1.583 -0.824 -2.850
C 2.108 0.609 1.559
C -1.188 -1.550 -2.140
S 0.196 -0.821 -1.260
C -1.531 0.224 0.749
H -0.815 -2.424 -2.668
S 0.732 1.683 1.980
H -1.053 1.292 -1.201
H 2.948 0.936 2.167
O 1.004 3.000 1.371
C -0.410 0.854 0.920
H 2.329 0.744 0.502

Vibrational wavenumbers, cm⁻¹: 35, 46, 93, 123, 175, 200, 221, 226, 294, 323, 355, 444, 466, 508, 570, 661, 692, 702, 750, 892, 945, 957, 963, 977, 1010, 1026, 1103, 1124, 1162, 1262, 1330, 1337, 1442, 1452, 1469, 1472, 1748, 3041, 3045, 3110, 3146, 3154, 3158, 3163, 3298
Zero-point energy: 321 kJ/mol
Entropy at 298.15 K (vibrations below 60 cm^-1 counted as 60): 435.2 J/(mol K)
Rotational constants (GHz): 2.613, 0.711, 0.645

## COc1c(CO)cccc1C(F)F, C9H10F2O2

23
COc1c(CO)cccc1C(F)F
H -3.170 -0.449 0.543
F 2.843 1.475 -2.013
H -0.572 -1.598 -3.191
F 3.079 0.714 0.018
H 1.977 2.304 -0.425
O -1.935 -1.328 1.962
C -1.146 -0.294 -0.101
C -0.398 -1.028 -2.290
H 0.902 1.292 3.035
H 1.718 0.080 2.021
C 0.758 -0.270 -2.158
C -2.181 -0.315 0.988
C 0.030 0.452 0.027
H -2.258 -1.592 -1.384
H -1.856 -2.166 1.501
H 0.053 -0.214 2.599
H -2.173 0.625 1.533
C 0.761 0.542 2.264
C 2.196 1.319 -0.830
C 0.973 0.471 -1.001
O 0.248 1.244 1.123
H 1.490 -0.237 -2.951
C -1.341 -1.028 -1.269

Vibrational wavenumbers, cm⁻¹: 46, 73, 83, 130, 151, 158, 180, 191, 250, 279, 304, 331, 345, 432, 517, 532, 538, 573, 601, 682, 764, 786, 813, 868, 920, 949, 993, 998, 1033, 1048, 1083, 1106, 1143, 1187, 1195, 1197, 1212, 1259, 1290, 1295, 1326, 1363, 1383, 1412, 1429, 1475, 1505, 1510, 1512, 1521, 1528, 1646, 1649, 3037, 3045, 3128, 3130, 3130, 3161, 3168, 3202, 3219, 3834
Zero-point energy: 472 kJ/mol
Entropy at 298.15 K (vibrations below 60 cm^-1 counted as 60): 464.2 J/(mol K)
Rotational constants (GHz): 1.246, 0.617, 0.447

## CS[C@@]12CCCC[C@@]1(C(N)=O)CCCC2, C12H21NOS

36
CS[C@@]12CCCC[C@@]1(C(N)=O)CCCC2
C -0.673 2.390 -1.103
C -0.952 1.011 1.485
H 1.527 -2.485 0.617
S 1.306 -0.730 -1.563
H 1.383 1.756 -0.927
C -0.176 -0.468 -0.467
C 0.663 -2.188 1.215
H 1.940 -1.364 2.752
H -1.498 2.651 -0.433
H -1.378 -1.583 0.884
N -0.692 2.027 2.353
C 0.215 0.674 0.526
H 0.839 2.751 0.403
H 1.684 1.014 2.090
H 0.355 -3.059 1.795
C 1.404 0.221 1.393
H -0.083 -2.248 -2.840
H 2.264 0.054 0.745
H -0.426 3.293 -1.663
C 0.531 1.951 -0.273
C -1.354 -0.040 -1.350
H 0.201 2.470 2.422
H 0.263 -0.861 2.863
H -0.717 -2.554 -0.411
C 0.900 -2.282 -2.377
H -2.036 1.592 -2.572
H -0.353 1.157 -2.829
H -1.405 2.248 3.024
C -0.478 -1.760 0.298
C 1.076 -1.059 2.159
H 0.963 -3.129 -1.698
O -2.038 0.460 1.506
H -2.237 0.026 -0.715
H 1.647 -2.402 -3.159
C -1.119 1.290 -2.064
H -1.548 -0.825 -2.086

Vibrational wavenumbers, cm⁻¹: 61, 72, 117, 141, 144, 156, 166, 206, 234, 253, 262, 291, 314, 348, 376, 390, 399, 418, 425, 479, 490, 520, 560, 569, 582, 608, 704, 748, 768, 797, 817, 841, 857, 872, 905, 914, 926, 971, 974, 980, 997, 1008, 1041, 1070, 1073, 1091, 1127, 1141, 1145, 1153, 1158, 1186, 1188, 1215, 1277, 1285, 1298, 1300, 1313, 1350, 1356, 1360, 1370, 1372, 1377, 1384, 1391, 1396, 1398, 1473, 1484, 1487, 1490, 1492, 1495, 1500, 1503, 1509, 1514, 1621, 1742, 3022, 3025, 3034, 3037, 3039, 3043, 3043, 3047, 3059, 3073, 3074, 3080, 3082, 3088, 3096, 3106, 3113, 3131, 3138, 3615, 3758
Zero-point energy: 840 kJ/mol
Entropy at 298.15 K (vibrations below 60 cm^-1 counted as 60): 502.0 J/(mol K)
Rotational constants (GHz): 0.747, 0.584, 0.443

## O=C(O)C/C=C/OCO, C5H8O4

17
O=C(O)C/C=C/OCO
C 0.305 0.031 -0.736
H 4.319 1.659 -0.237
H 0.104 0.362 -1.745
C -2.947 -0.280 0.717
H 1.797 -0.461 0.728
O -2.002 0.019 -0.280
H -0.561 -0.507 1.124
O 3.826 0.852 -0.042
H -2.688 0.212 1.654
H 2.193 -0.987 -0.887
O 2.255 2.055 -1.093
H -3.305 -2.104 0.219
C -0.705 -0.173 0.102
O -3.008 -1.644 1.008
C 1.723 -0.177 -0.323
H -3.890 0.102 0.332
C 2.584 1.041 -0.540

Vibrational wavenumbers, cm⁻¹: 21, 39, 70, 80, 172, 212, 315, 354, 376, 409, 519, 536, 619, 654, 662, 810, 888, 937, 942, 1036, 1059, 1089, 1126, 1158, 1193, 1228, 1286, 1312, 1325, 1367, 1399, 1420, 1451, 1460, 1534, 1742, 1823, 3038, 3062, 3094, 3125, 3161, 3198, 3774, 3833
Zero-point energy: 352 kJ/mol
Entropy at 298.15 K (vibrations below 60 cm^-1 counted as 60): 417.1 J/(mol K)
Rotational constants (GHz): 5.561, 0.538, 0.511